Calculated conformers (isolated molecules, atoms numbered as in the SMILES, hydrogens last, from a machine-learned potential, ±0.004 eV)

CS[C@H]1[C@H](C=O)C[C@H](OC(=O)c2ccccc2)N(CN)[C@@H]1O:

{"conformer": "1", "shape": "C1-S2-C3-C4 153°; C3-C4-C5-O6 -104°; C7-C8-O9-C10 87°; C8-O9-C10-O11 0°; O9-C10-C12-C13 -177°; S2 on C3 equatorial; C5 on C4 equatorial; O9 on C8 equatorial; C19 on N18 equatorial; O22 on C21 equatorial; hydrogen bond O22-H···N20 1.83 Å", "relative_energy_ev": 0.000}
{"conformer": "2", "shape": "C1-S2-C3-C4 -79°; C3-C4-C5-O6 -121°; C7-C8-O9-C10 132°; C8-O9-C10-O11 1°; O9-C10-C12-C13 1°; S2 on C3 equatorial; C5 on C4 equatorial; O9 on C8 equatorial; C19 on N18 equatorial; O22 on C21 equatorial; hydrogen bond N20-H···O11 2.26 Å", "relative_energy_ev": 0.065}
{"conformer": "3", "shape": "C1-S2-C3-C4 137°; C3-C4-C5-O6 144°; C7-C8-O9-C10 87°; C8-O9-C10-O11 -1°; O9-C10-C12-C13 1°; S2 on C3 equatorial; C5 on C4 equatorial; O9 on C8 equatorial; C19 on N18 equatorial; O22 on C21 equatorial; hydrogen bond N20-H···O22 2.30 Å", "relative_energy_ev": 0.066}
{"conformer": "4", "shape": "C1-S2-C3-C4 97°; C3-C4-C5-O6 123°; C7-C8-O9-C10 84°; C8-O9-C10-O11 -3°; O9-C10-C12-C13 -179°; S2 on C3 equatorial; C5 on C4 equatorial; O9 on C8 equatorial; C19 on N18 equatorial; O22 on C21 equatorial", "relative_energy_ev": 0.069}
{"conformer": "5", "shape": "C1-S2-C3-C4 97°; C3-C4-C5-O6 123°; C7-C8-O9-C10 84°; C8-O9-C10-O11 -2°; O9-C10-C12-C13 1°; S2 on C3 equatorial; C5 on C4 equatorial; O9 on C8 equatorial; C19 on N18 equatorial; O22 on C21 equatorial", "relative_energy_ev": 0.080}

CS[C@H]1[C@H](C=O)C[C@@H](OC(=O)c2ccccc2)N(CN)[C@@H]1O:

{"conformer": "1", "shape": "C1-S2-C3-C4 152°; C3-C4-C5-O6 -83°; C7-C8-O9-C10 -82°; C8-O9-C10-O11 1°; O9-C10-C12-C13 178°; S2 on C3 equatorial; C5 on C4 equatorial; O9 on C8 axial; C19 on N18 equatorial; O22 on C21 equatorial; hydrogen bond O22-H···N20 2.29 Å", "relative_energy_ev": 0.000}
{"conformer": "2", "shape": "C1-S2-C3-C4 163°; C3-C4-C5-O6 11°; C7-C8-O9-C10 -73°; C8-O9-C10-O11 1°; O9-C10-C12-C13 177°; hydrogen bond O22-H···O6 2.00 Å", "relative_energy_ev": 0.104}
{"conformer": "3", "shape": "C1-S2-C3-C4 -47°; C3-C4-C5-O6 128°; C7-C8-O9-C10 -157°; C8-O9-C10-O11 7°; O9-C10-C12-C13 178°; S2 on C3 equatorial; C5 on C4 equatorial; O9 on C8 axial; C19 on N18 axial; O22 on C21 equatorial", "relative_energy_ev": 0.162}
{"conformer": "4", "shape": "C1-S2-C3-C4 153°; C3-C4-C5-O6 -12°; C7-C8-O9-C10 -81°; C8-O9-C10-O11 0°; O9-C10-C12-C13 -1°", "relative_energy_ev": 0.167}
{"conformer": "5", "shape": "C1-S2-C3-C4 163°; C3-C4-C5-O6 -134°; C7-C8-O9-C10 -86°; C8-O9-C10-O11 0°; O9-C10-C12-C13 179°", "relative_energy_ev": 0.222}

COC[C@H](C)CC1CC1:

{"conformer": "1", "shape": "C1-O2-C3-C4 180°; O2-C3-C4-C5 64°; C3-C4-C6-C7 -59°; C4-C6-C7-C8 89°", "relative_energy_ev": 0.000}
{"conformer": "2", "shape": "C1-O2-C3-C4 -180°; O2-C3-C4-C5 -174°; C3-C4-C6-C7 -173°; C4-C6-C7-C8 148°", "relative_energy_ev": 0.017}
{"conformer": "3", "shape": "C1-O2-C3-C4 -179°; O2-C3-C4-C5 67°; C3-C4-C6-C7 -55°; C4-C6-C7-C8 -77°", "relative_energy_ev": 0.023}
{"conformer": "4", "shape": "C1-O2-C3-C4 -179°; O2-C3-C4-C5 -61°; C3-C4-C6-C7 -173°; C4-C6-C7-C8 151°", "relative_energy_ev": 0.028}
{"conformer": "5", "shape": "C1-O2-C3-C4 180°; O2-C3-C4-C5 -174°; C3-C4-C6-C7 -173°; C4-C6-C7-C8 -92°", "relative_energy_ev": 0.031}

C=C[C@H](OC(=O)CC1CC1)c1ccccc1:

{"conformer": "1", "shape": "C1-C2-C3-O4 131°; C2-C3-O4-C5 160°; C3-O4-C5-O6 -5°; O4-C5-C7-C8 -63°; C5-C7-C8-C9 -75°", "relative_energy_ev": 0.000}
{"conformer": "2", "shape": "C1-C2-C3-O4 0°; C2-C3-O4-C5 156°; C3-O4-C5-O6 -5°; O4-C5-C7-C8 167°; C5-C7-C8-C9 -158°", "relative_energy_ev": 0.002}
{"conformer": "3", "shape": "C1-C2-C3-O4 -1°; C2-C3-O4-C5 152°; C3-O4-C5-O6 -3°; O4-C5-C7-C8 -175°; C5-C7-C8-C9 154°", "relative_energy_ev": 0.004}
{"conformer": "4", "shape": "C1-C2-C3-O4 132°; C2-C3-O4-C5 153°; C3-O4-C5-O6 -3°; O4-C5-C7-C8 -179°; C5-C7-C8-C9 156°", "relative_energy_ev": 0.017}
{"conformer": "5", "shape": "C1-C2-C3-O4 1°; C2-C3-O4-C5 156°; C3-O4-C5-O6 -3°; O4-C5-C7-C8 7°; C5-C7-C8-C9 -154°", "relative_energy_ev": 0.031}

CC(=O)OCSSCC(F)F:

{"conformer": "1", "shape": "C1-C2-O4-C5 174°; C2-O4-C5-S6 -102°; O4-C5-S6-S7 53°; C5-S6-S7-C8 77°; S6-S7-C8-C9 69°", "relative_energy_ev": 0.000}
{"conformer": "2", "shape": "C1-C2-O4-C5 -174°; C2-O4-C5-S6 169°; O4-C5-S6-S7 -75°; C5-S6-S7-C8 101°; S6-S7-C8-C9 -71°", "relative_energy_ev": 0.010}
{"conformer": "3", "shape": "C1-C2-O4-C5 -174°; C2-O4-C5-S6 102°; O4-C5-S6-S7 -53°; C5-S6-S7-C8 -78°; S6-S7-C8-C9 149°", "relative_energy_ev": 0.027}
{"conformer": "4", "shape": "C1-C2-O4-C5 -179°; C2-O4-C5-S6 86°; O4-C5-S6-S7 -165°; C5-S6-S7-C8 95°; S6-S7-C8-C9 -67°", "relative_energy_ev": 0.045}
{"conformer": "5", "shape": "C1-C2-O4-C5 -174°; C2-O4-C5-S6 102°; O4-C5-S6-S7 -50°; C5-S6-S7-C8 -78°; S6-S7-C8-C9 -76°", "relative_energy_ev": 0.045}

CO[C@]1(C(C)(C)C)Cc2cc(C(C)(C)C)cc(N(C)C)c2CN1:

{"conformer": "1", "shape": "C1-O2-C3-C4 179°; O2-C3-C4-C5 173°; C10-C11-C12-C13 180°; C16-C17-N18-C19 -17°", "relative_energy_ev": 0.000}
{"conformer": "2", "shape": "C1-O2-C3-C4 169°; O2-C3-C4-C5 -68°; C10-C11-C12-C13 62°; C16-C17-N18-C19 112°", "relative_energy_ev": 0.026}
{"conformer": "3", "shape": "C1-O2-C3-C4 180°; O2-C3-C4-C5 53°; C10-C11-C12-C13 0°; C16-C17-N18-C19 -104°", "relative_energy_ev": 0.030}
{"conformer": "4", "shape": "C1-O2-C3-C4 111°; O2-C3-C4-C5 167°; C10-C11-C12-C13 -119°; C16-C17-N18-C19 -108°", "relative_energy_ev": 0.117}